## Reaction energies, calculated (isolated molecules, 298.15 K, machine-learned potential, ±2 kJ/mol)

{"reaction": "C=CSC(O)C=C + hydrogen, [H][H] ⇌ C=CSC(O)CC", "delta_h_kj_per_mol": -130.7, "gibbs_energy_of_reaction_kj_per_mol": -95.3, "log10_k": 16.7}
{"reaction": "C=CSC(O)C=C + 1,3-butadiene, C=CC=C ⇌ C=CC(O)SC1CC=CCC1", "delta_h_kj_per_mol": -167.1, "gibbs_energy_of_reaction_kj_per_mol": -103.6, "log10_k": 18.1}
{"reaction": "C=CSC([SiH3])C=C + hydrogen chloride, Cl ⇌ C=CC([SiH3])SC(C)Cl", "delta_h_kj_per_mol": -71.9, "gibbs_energy_of_reaction_kj_per_mol": -25.1, "log10_k": 4.4}
{"reaction": "C=CSC([SiH3])C=C + water, O ⇌ C=CC([SiH3])SCCO", "delta_h_kj_per_mol": -38.6, "gibbs_energy_of_reaction_kj_per_mol": 10.4, "log10_k": -1.8}
{"reaction": "C#CC(=C)C=C + hydrogen bromide, Br ⇌ C#CC(=C)C(C)Br", "delta_h_kj_per_mol": -62.7, "gibbs_energy_of_reaction_kj_per_mol": -19.1, "log10_k": 3.3}
{"reaction": "C#CC(=C)C=C + hydrogen chloride, Cl ⇌ C#CC(C=C)CCl", "delta_h_kj_per_mol": -30.2, "gibbs_energy_of_reaction_kj_per_mol": 12.8, "log10_k": -2.3}
{"reaction": "C#CC(=C)C=CC(=C)C + hydrogen bromide, Br ⇌ C#CC(C)(Br)C=CC(=C)C", "delta_h_kj_per_mol": -42.2, "gibbs_energy_of_reaction_kj_per_mol": 2.7, "log10_k": -0.5}
{"reaction": "C#CC(=C)C=CC(=C)C + methane, C ⇌ isopropenylacetylene, C#CC(=C)C + isoprene, C=CC(=C)C", "delta_h_kj_per_mol": 35.3, "gibbs_energy_of_reaction_kj_per_mol": 26.3, "log10_k": -4.6}